Calculated enthalpies of homolysis (gas phase, 298.15 K, ±0.6 kcal/mol)

COC(=O)C1C2CC21:

{"bond": "C-O", "radicals_formed": "methyl radical, [CH3] + [O]C(=O)C1C2CC21", "enthalpy_of_homolysis_kcal_per_mol": 88.1}
{"bond": "C-C", "radicals_formed": "CO[C]=O + [CH]1C2CC12", "enthalpy_of_homolysis_kcal_per_mol": 95.2}
{"bond": "C-H", "radicals_formed": "COC(=O)[C]1C2CC12 + hydrogen atom, [H]", "enthalpy_of_homolysis_kcal_per_mol": 98.3}
{"bond": "C-H", "radicals_formed": "[CH2]OC(=O)C1C2CC21 + hydrogen atom, [H]", "enthalpy_of_homolysis_kcal_per_mol": 99.4}
{"bond": "C-O", "radicals_formed": "methoxy radical, C[O] + O=[C]C1C2CC12", "enthalpy_of_homolysis_kcal_per_mol": 100.6}
{"bond": "C-H", "radicals_formed": "COC(=O)C1C2[CH]C21 + hydrogen atom, [H]", "enthalpy_of_homolysis_kcal_per_mol": 101.6}
{"bond": "C-H", "radicals_formed": "COC(=O)C1[C]2CC21 + hydrogen atom, [H]", "enthalpy_of_homolysis_kcal_per_mol": 114.7}

CCC1CCC(CC)C1:

{"bond": "C-C", "radicals_formed": "ethyl radical, [CH2]C + CCC1C[CH]CC1", "enthalpy_of_homolysis_kcal_per_mol": 85.1}
{"bond": "C-C", "radicals_formed": "methyl radical, [CH3] + [CH2]C1CCC(CC)C1", "enthalpy_of_homolysis_kcal_per_mol": 89.2}
{"bond": "C-H", "radicals_formed": "CC[C]1CCC(CC)C1 + hydrogen atom, [H]", "enthalpy_of_homolysis_kcal_per_mol": 94.9}
{"bond": "C-H", "radicals_formed": "CCC1[CH]CC(CC)C1 + hydrogen atom, [H]", "enthalpy_of_homolysis_kcal_per_mol": 96.4}
{"bond": "C-H", "radicals_formed": "CCC1[CH]C(CC)CC1 + hydrogen atom, [H]", "enthalpy_of_homolysis_kcal_per_mol": 96.6}
{"bond": "C-H", "radicals_formed": "C[CH]C1CCC(CC)C1 + hydrogen atom, [H]", "enthalpy_of_homolysis_kcal_per_mol": 98.6}
{"bond": "C-H", "radicals_formed": "[CH2]CC1CCC(CC)C1 + hydrogen atom, [H]", "enthalpy_of_homolysis_kcal_per_mol": 101.3}

O=CCNc1cccc(-c2ccccc2)c1:

{"bond": "C-N", "radicals_formed": "[CH2]C=O + [NH]c1cccc(-c2ccccc2)c1", "enthalpy_of_homolysis_kcal_per_mol": 67.0}
{"bond": "C-H", "radicals_formed": "O=C[CH]Nc1cccc(-c2ccccc2)c1 + hydrogen atom, [H]", "enthalpy_of_homolysis_kcal_per_mol": 74.1}
{"bond": "C-C", "radicals_formed": "formyl radical, [CH]=O + [CH2]Nc1cccc(-c2ccccc2)c1", "enthalpy_of_homolysis_kcal_per_mol": 75.2}
{"bond": "N-H", "radicals_formed": "O=CC[N]c1cccc(-c2ccccc2)c1 + hydrogen atom, [H]", "enthalpy_of_homolysis_kcal_per_mol": 90.7}
{"bond": "C-H", "radicals_formed": "O=[C]CNc1cccc(-c2ccccc2)c1 + hydrogen atom, [H]", "enthalpy_of_homolysis_kcal_per_mol": 91.3}
{"bond": "C-N", "radicals_formed": "[NH]CC=O + [c]1cccc(-c2ccccc2)c1", "enthalpy_of_homolysis_kcal_per_mol": 101.4}
{"bond": "C-H", "radicals_formed": "O=CCNc1cccc(-c2[c]cccc2)c1 + hydrogen atom, [H]", "enthalpy_of_homolysis_kcal_per_mol": 112.2}
{"bond": "C-H", "radicals_formed": "O=CCNc1cccc(-c2c[c]ccc2)c1 + hydrogen atom, [H]", "enthalpy_of_homolysis_kcal_per_mol": 112.4}
{"bond": "C-H", "radicals_formed": "O=CCNc1c[c]cc(-c2ccccc2)c1 + hydrogen atom, [H]", "enthalpy_of_homolysis_kcal_per_mol": 112.5}
{"bond": "C-H", "radicals_formed": "O=CCNc1[c]c(-c2ccccc2)ccc1 + hydrogen atom, [H]", "enthalpy_of_homolysis_kcal_per_mol": 112.6}
{"bond": "C-H", "radicals_formed": "O=CCNc1cccc(-c2cc[c]cc2)c1 + hydrogen atom, [H]", "enthalpy_of_homolysis_kcal_per_mol": 112.9}
{"bond": "C-H", "radicals_formed": "O=CCNc1[c]ccc(-c2ccccc2)c1 + hydrogen atom, [H]", "enthalpy_of_homolysis_kcal_per_mol": 113.0}
{"bond": "C-H", "radicals_formed": "O=CCNc1cc[c]c(-c2ccccc2)c1 + hydrogen atom, [H]", "enthalpy_of_homolysis_kcal_per_mol": 113.7}
{"bond": "C-C", "radicals_formed": "O=CCNc1c[c]ccc1 + phenyl radical, [c]1ccccc1", "enthalpy_of_homolysis_kcal_per_mol": 117.9}

C=Cc1cccc(OCBr)c1:

{"bond": "C-O", "radicals_formed": "C=Cc1cccc([O])c1 + [CH2]Br", "enthalpy_of_homolysis_kcal_per_mol": 66.9}
{"bond": "C-Br", "radicals_formed": "[CH2]Oc1cccc(C=C)c1 + bromine atom, [Br]", "enthalpy_of_homolysis_kcal_per_mol": 68.5}
{"bond": "C-H", "radicals_formed": "C=Cc1cccc(O[CH]Br)c1 + hydrogen atom, [H]", "enthalpy_of_homolysis_kcal_per_mol": 97.2}
{"bond": "C-O", "radicals_formed": "C=Cc1c[c]ccc1 + [O]CBr", "enthalpy_of_homolysis_kcal_per_mol": 100.4}
{"bond": "C-H", "radicals_formed": "C=[C]c1cccc(OCBr)c1 + hydrogen atom, [H]", "enthalpy_of_homolysis_kcal_per_mol": 103.5}
{"bond": "C-H", "radicals_formed": "[CH]=Cc1cccc(OCBr)c1 + hydrogen atom, [H]", "enthalpy_of_homolysis_kcal_per_mol": 111.3}
{"bond": "C-H", "radicals_formed": "C=Cc1[c]c(OCBr)ccc1 + hydrogen atom, [H]", "enthalpy_of_homolysis_kcal_per_mol": 112.2}
{"bond": "C-H", "radicals_formed": "C=Cc1c[c]cc(OCBr)c1 + hydrogen atom, [H]", "enthalpy_of_homolysis_kcal_per_mol": 113.0}
{"bond": "C-H", "radicals_formed": "C=Cc1[c]ccc(OCBr)c1 + hydrogen atom, [H]", "enthalpy_of_homolysis_kcal_per_mol": 113.5}
{"bond": "C-H", "radicals_formed": "C=Cc1cc[c]c(OCBr)c1 + hydrogen atom, [H]", "enthalpy_of_homolysis_kcal_per_mol": 113.5}
{"bond": "C-C", "radicals_formed": "vinyl radical, [CH]=C + BrCOc1c[c]ccc1", "enthalpy_of_homolysis_kcal_per_mol": 116.2}

CC(=O)NCNC(=O)OCc1ccccc1:

{"bond": "C-O", "radicals_formed": "CC(=O)NCNC([O])=O + benzyl radical, [CH2]c1ccccc1", "enthalpy_of_homolysis_kcal_per_mol": 77.4}
{"bond": "C-H", "radicals_formed": "CC(=O)NCNC(=O)O[CH]c1ccccc1 + hydrogen atom, [H]", "enthalpy_of_homolysis_kcal_per_mol": 86.2}
{"bond": "C-C", "radicals_formed": "methyl radical, [CH3] + O=[C]NCNC(=O)OCc1ccccc1", "enthalpy_of_homolysis_kcal_per_mol": 89.4}
{"bond": "C-N", "radicals_formed": "CC([NH])=O + [CH2]NC(=O)OCc1ccccc1", "enthalpy_of_homolysis_kcal_per_mol": 93.8}
{"bond": "C-N", "radicals_formed": "[CH2]NC(C)=O + [NH]C(=O)OCc1ccccc1", "enthalpy_of_homolysis_kcal_per_mol": 94.2}
{"bond": "C-H", "radicals_formed": "CC(=O)N[CH]NC(=O)OCc1ccccc1 + hydrogen atom, [H]", "enthalpy_of_homolysis_kcal_per_mol": 98.1}
{"bond": "C-H", "radicals_formed": "[CH2]C(=O)NCNC(=O)OCc1ccccc1 + hydrogen atom, [H]", "enthalpy_of_homolysis_kcal_per_mol": 98.3}
{"bond": "C-N", "radicals_formed": "acetyl radical, C[C]=O + [NH]CNC(=O)OCc1ccccc1", "enthalpy_of_homolysis_kcal_per_mol": 99.5}
{"bond": "C-O", "radicals_formed": "CC(=O)NCN[C]=O + [O]Cc1ccccc1", "enthalpy_of_homolysis_kcal_per_mol": 100.3}
{"bond": "C-C", "radicals_formed": "[CH2]OC(=O)NCNC(C)=O + phenyl radical, [c]1ccccc1", "enthalpy_of_homolysis_kcal_per_mol": 101.8}
{"bond": "C-N", "radicals_formed": "CC(=O)NC[NH] + O=[C]OCc1ccccc1", "enthalpy_of_homolysis_kcal_per_mol": 104.0}
{"bond": "N-H", "radicals_formed": "CC(=O)[N]CNC(=O)OCc1ccccc1 + hydrogen atom, [H]", "enthalpy_of_homolysis_kcal_per_mol": 110.2}
{"bond": "N-H", "radicals_formed": "CC(=O)NC[N]C(=O)OCc1ccccc1 + hydrogen atom, [H]", "enthalpy_of_homolysis_kcal_per_mol": 111.2}
{"bond": "C-H", "radicals_formed": "CC(=O)NCNC(=O)OCc1c[c]ccc1 + hydrogen atom, [H]", "enthalpy_of_homolysis_kcal_per_mol": 112.7}
{"bond": "C-H", "radicals_formed": "CC(=O)NCNC(=O)OCc1cc[c]cc1 + hydrogen atom, [H]", "enthalpy_of_homolysis_kcal_per_mol": 112.7}
{"bond": "C-H", "radicals_formed": "CC(=O)NCNC(=O)OCc1[c]cccc1 + hydrogen atom, [H]", "enthalpy_of_homolysis_kcal_per_mol": 112.8}

CC(=O)OCC(O)=CCC#N:

{"bond": "C-O", "radicals_formed": "CC([O])=O + [CH2]C(O)=CCC#N", "enthalpy_of_homolysis_kcal_per_mol": 77.9}
{"bond": "C-H", "radicals_formed": "CC(=O)OCC(O)=C[CH]C#N + hydrogen atom, [H]", "enthalpy_of_homolysis_kcal_per_mol": 78.4}
{"bond": "O-H", "radicals_formed": "CC(=O)OCC([O])=CCC#N + hydrogen atom, [H]", "enthalpy_of_homolysis_kcal_per_mol": 86.7}
{"bond": "C-H", "radicals_formed": "CC(=O)O[CH]C(O)=CCC#N + hydrogen atom, [H]", "enthalpy_of_homolysis_kcal_per_mol": 88.8}
{"bond": "C-C", "radicals_formed": "methyl radical, [CH3] + N#CCC=C(O)CO[C]=O", "enthalpy_of_homolysis_kcal_per_mol": 97.2}
{"bond": "C-C", "radicals_formed": "[CH]=C(O)COC(C)=O + [CH2]C#N", "enthalpy_of_homolysis_kcal_per_mol": 98.4}
{"bond": "C-H", "radicals_formed": "[CH2]C(=O)OCC(O)=CCC#N + hydrogen atom, [H]", "enthalpy_of_homolysis_kcal_per_mol": 98.6}
{"bond": "C-O", "radicals_formed": "acetyl radical, C[C]=O + N#CCC=C(O)C[O]", "enthalpy_of_homolysis_kcal_per_mol": 101.2}
{"bond": "C-C", "radicals_formed": "[CH2]C=C(O)COC(C)=O + [C]#N", "enthalpy_of_homolysis_kcal_per_mol": 103.8}
{"bond": "C-C", "radicals_formed": "[CH2]OC(C)=O + N#CCC=[C]O", "enthalpy_of_homolysis_kcal_per_mol": 104.1}
{"bond": "C-O", "radicals_formed": "CC(=O)OC[C]=CCC#N + hydroxyl radical, [OH]", "enthalpy_of_homolysis_kcal_per_mol": 114.2}
{"bond": "C-H", "radicals_formed": "CC(=O)OCC(O)=[C]CC#N + hydrogen atom, [H]", "enthalpy_of_homolysis_kcal_per_mol": 114.9}

CC(C)c1cccc(C(=O)OCS(C)(=O)=O)c1:

{"bond": "C-S", "radicals_formed": "[CH2]OC(=O)c1cccc(C(C)C)c1 + C[S](=O)=O", "enthalpy_of_homolysis_kcal_per_mol": 67.2}
{"bond": "C-S", "radicals_formed": "CC(C)c1cccc(C(=O)OC[S](=O)=O)c1 + methyl radical, [CH3]", "enthalpy_of_homolysis_kcal_per_mol": 71.9}
{"bond": "C-C", "radicals_formed": "methyl radical, [CH3] + C[CH]c1cccc(C(=O)OCS(C)(=O)=O)c1", "enthalpy_of_homolysis_kcal_per_mol": 76.9}
{"bond": "C-H", "radicals_formed": "C[C](C)c1cccc(C(=O)OCS(C)(=O)=O)c1 + hydrogen atom, [H]", "enthalpy_of_homolysis_kcal_per_mol": 86.9}
{"bond": "C-O", "radicals_formed": "CC(C)c1cccc(C([O])=O)c1 + [CH2]S(C)(=O)=O", "enthalpy_of_homolysis_kcal_per_mol": 87.8}
{"bond": "C-H", "radicals_formed": "CC(C)c1cccc(C(=O)O[CH]S(C)(=O)=O)c1 + hydrogen atom, [H]", "enthalpy_of_homolysis_kcal_per_mol": 98.8}
{"bond": "C-O", "radicals_formed": "CC(C)c1cccc([C]=O)c1 + CS(=O)(=O)C[O]", "enthalpy_of_homolysis_kcal_per_mol": 100.5}
{"bond": "C-H", "radicals_formed": "[CH2]C(C)c1cccc(C(=O)OCS(C)(=O)=O)c1 + hydrogen atom, [H]", "enthalpy_of_homolysis_kcal_per_mol": 101.6}
{"bond": "C-C", "radicals_formed": "isopropyl radical, C[CH]C + CS(=O)(=O)COC(=O)c1c[c]ccc1", "enthalpy_of_homolysis_kcal_per_mol": 101.7}
{"bond": "C-H", "radicals_formed": "[CH2]S(=O)(=O)COC(=O)c1cccc(C(C)C)c1 + hydrogen atom, [H]", "enthalpy_of_homolysis_kcal_per_mol": 104.4}
{"bond": "C-C", "radicals_formed": "CC(C)c1c[c]ccc1 + CS(=O)(=O)CO[C]=O", "enthalpy_of_homolysis_kcal_per_mol": 109.8}
{"bond": "C-H", "radicals_formed": "CC(C)c1[c]ccc(C(=O)OCS(C)(=O)=O)c1 + hydrogen atom, [H]", "enthalpy_of_homolysis_kcal_per_mol": 112.3}
{"bond": "C-H", "radicals_formed": "CC(C)c1c[c]cc(C(=O)OCS(C)(=O)=O)c1 + hydrogen atom, [H]", "enthalpy_of_homolysis_kcal_per_mol": 113.0}
{"bond": "C-H", "radicals_formed": "CC(C)c1[c]c(C(=O)OCS(C)(=O)=O)ccc1 + hydrogen atom, [H]", "enthalpy_of_homolysis_kcal_per_mol": 113.3}
{"bond": "C-H", "radicals_formed": "CC(C)c1cc[c]c(C(=O)OCS(C)(=O)=O)c1 + hydrogen atom, [H]", "enthalpy_of_homolysis_kcal_per_mol": 114.4}

O=C(O)Cc1cc(Cc2ccccc2)on1:

{"bond": "C-H", "radicals_formed": "O=C(O)Cc1cc([CH]c2ccccc2)on1 + hydrogen atom, [H]", "enthalpy_of_homolysis_kcal_per_mol": 81.9}
{"bond": "C-C", "radicals_formed": "O=[C]O + [CH2]c1cc(Cc2ccccc2)on1", "enthalpy_of_homolysis_kcal_per_mol": 82.7}
{"bond": "C-H", "radicals_formed": "O=C(O)[CH]c1cc(Cc2ccccc2)on1 + hydrogen atom, [H]", "enthalpy_of_homolysis_kcal_per_mol": 87.4}
{"bond": "C-C", "radicals_formed": "[CH2]c1cc(CC(=O)O)no1 + phenyl radical, [c]1ccccc1", "enthalpy_of_homolysis_kcal_per_mol": 90.7}
{"bond": "C-C", "radicals_formed": "O=C(O)Cc1c[c]on1 + benzyl radical, [CH2]c1ccccc1", "enthalpy_of_homolysis_kcal_per_mol": 99.8}
{"bond": "C-C", "radicals_formed": "[CH2]C(=O)O + [c]1cc(Cc2ccccc2)on1", "enthalpy_of_homolysis_kcal_per_mol": 103.8}
{"bond": "C-O", "radicals_formed": "O=[C]Cc1cc(Cc2ccccc2)on1 + hydroxyl radical, [OH]", "enthalpy_of_homolysis_kcal_per_mol": 109.4}
{"bond": "O-H", "radicals_formed": "[O]C(=O)Cc1cc(Cc2ccccc2)on1 + hydrogen atom, [H]", "enthalpy_of_homolysis_kcal_per_mol": 109.9}
{"bond": "C-H", "radicals_formed": "O=C(O)Cc1cc(Cc2c[c]ccc2)on1 + hydrogen atom, [H]", "enthalpy_of_homolysis_kcal_per_mol": 112.7}
{"bond": "C-H", "radicals_formed": "O=C(O)Cc1cc(Cc2[c]cccc2)on1 + hydrogen atom, [H]", "enthalpy_of_homolysis_kcal_per_mol": 112.9}
{"bond": "C-H", "radicals_formed": "O=C(O)Cc1cc(Cc2cc[c]cc2)on1 + hydrogen atom, [H]", "enthalpy_of_homolysis_kcal_per_mol": 113.0}
{"bond": "C-H", "radicals_formed": "O=C(O)Cc1[c]c(Cc2ccccc2)on1 + hydrogen atom, [H]", "enthalpy_of_homolysis_kcal_per_mol": 122.1}